**Conformers (computed, gas phase, atoms numbered as in the SMILES, hydrogens last, ±0.1 kcal/mol)**

**N[C@H](CCF)[C@@H]1CO1**

conformer	shape	ΔE (kcal/mol)
1	H9-N1-C2-C3 -76°; N1-C2-C3-C4 59°; C2-C3-C4-F5 57°; N1-C2-C6-C7 31°	0.00
2	H9-N1-C2-C3 -69°; N1-C2-C3-C4 -62°; C2-C3-C4-F5 -76°; N1-C2-C6-C7 26°	0.38
3	H9-N1-C2-C3 175°; N1-C2-C3-C4 59°; C2-C3-C4-F5 55°; N1-C2-C6-C7 -98°	1.06
4	H9-N1-C2-C3 170°; N1-C2-C3-C4 64°; C2-C3-C4-F5 177°; N1-C2-C6-C7 31°	1.09
5	H9-N1-C2-C3 53°; N1-C2-C3-C4 -76°; C2-C3-C4-F5 60°; N1-C2-C6-C7 29°	1.21

18
N[C@H](CCF)[C@@H]1CO1 conformer 1, 0.00 kcal/mol
N -1.261 -0.724 -0.269
C 0.177 -0.489 -0.180
C 0.507 0.343 1.055
C 0.057 -0.302 2.342
F 0.632 -1.564 2.468
C 0.645 0.248 -1.408
C -0.212 1.182 -2.134
O 0.050 -0.135 -2.648
H -1.535 -1.429 0.401
H -1.464 -1.104 -1.186
H 0.748 -1.423 -0.126
H 1.583 0.523 1.098
H 0.004 1.310 0.973
H -1.024 -0.432 2.364
H 0.362 0.284 3.207
H 1.719 0.394 -1.465
H 0.239 1.983 -2.705
H -1.225 1.335 -1.789

18
N[C@H](CCF)[C@@H]1CO1 conformer 2, 0.38 kcal/mol
N -0.827 -0.346 1.423
C -0.949 -0.026 0.005
C -0.367 -1.160 -0.838
C 1.104 -1.421 -0.621
F 1.864 -0.440 -1.258
C -0.267 1.289 -0.277
C 0.827 1.807 0.531
O -0.507 2.328 0.677
H -1.445 -1.111 1.658
H -1.126 0.457 1.965
H -1.996 0.102 -0.302
H -0.911 -2.077 -0.598
H -0.536 -0.961 -1.898
H 1.398 -2.377 -1.051
H 1.356 -1.397 0.438
H -0.328 1.616 -1.310
H 1.533 2.490 0.080
H 1.178 1.228 1.375

18
N[C@H](CCF)[C@@H]1CO1 conformer 3, 1.06 kcal/mol
N 1.330 0.163 0.913
C 0.083 -0.135 0.206
C 0.160 0.353 -1.235
C 1.288 -0.266 -2.022
F 1.197 -1.655 -1.975
C -1.030 0.582 0.916
C -1.884 -0.103 1.885
O -2.350 0.177 0.561
H 1.236 -0.089 1.889
H 2.084 -0.404 0.548
H -0.163 -1.202 0.196
H 0.309 1.436 -1.237
H -0.790 0.139 -1.724
H 2.263 0.007 -1.618
H 1.247 0.028 -3.069
H -0.900 1.656 1.011
H -2.371 0.463 2.667
H -1.709 -1.152 2.088

18
N[C@H](CCF)[C@@H]1CO1 conformer 4, 1.09 kcal/mol
N -0.857 0.904 0.844
C 0.353 0.343 0.255
C 0.111 -0.077 -1.190
C -0.217 1.098 -2.078
F -0.350 0.668 -3.391
C 0.782 -0.863 1.052
C -0.177 -1.718 1.746
O 0.633 -0.774 2.468
H -0.710 1.013 1.841
H -1.044 1.824 0.472
H 1.195 1.051 0.275
H -0.711 -0.792 -1.219
H 1.005 -0.565 -1.583
H 0.579 1.845 -2.058
H -1.160 1.566 -1.797
H 1.722 -1.302 0.735
H 0.073 -2.755 1.928
H -1.227 -1.465 1.700

**C#CNC(N)=S**

conformer	shape	ΔE (kcal/mol)
1	C2-N3-C4-N5 0°; N3-C4-N5-H9 -1°	0.00
2	C2-N3-C4-N5 -179°; N3-C4-N5-H9 -172°	5.72

10
C#CNC(N)=S conformer 1, 0.00 kcal/mol
C -2.130 0.026 -0.899
C -1.253 -0.363 -0.169
N -0.234 -0.754 0.616
C 1.022 -0.188 0.597
N 1.170 0.816 -0.278
S 2.212 -0.745 1.599
H -2.920 0.352 -1.527
H -0.355 -1.506 1.273
H 0.419 1.105 -0.881
H 2.068 1.257 -0.332

10
C#CNC(N)=S conformer 2, 5.72 kcal/mol
C 1.640 -2.157 -0.257
C 1.086 -1.092 -0.190
N 0.522 0.131 -0.109
C -0.826 0.337 0.087
N -1.146 1.663 0.115
S -1.924 -0.871 0.228
H 2.105 -3.107 -0.321
H 1.094 0.917 -0.371
H -2.094 1.854 0.387
H -0.457 2.324 0.431

**O=C[C@]1(O)C[C@H]2OC[C@H]([C@@H](O)c3cc4ccncc4nn3)[C@@H]21**

conformer	shape	ΔE (kcal/mol)
1	O1-C2-C3-O4 -1°; C2-C3-O4-H24 -1°; C8-C9-C10-O11 -60°; C9-C10-O11-H32 114°; C9-C10-C12-C13 67°; hydrogen bond O4-H···O1 2.00 Å; hydrogen bond O11-H···N21 1.95 Å	0.00
2	O1-C2-C3-O4 178°; C2-C3-O4-H24 63°; C8-C9-C10-O11 55°; C9-C10-O11-H32 -72°; C9-C10-C12-C13 -124°	1.10
3	O1-C2-C3-O4 -154°; C2-C3-O4-H24 -179°; C8-C9-C10-O11 -53°; C9-C10-O11-H32 -75°; C9-C10-C12-C13 -120°; hydrogen bond O11-H···O1 1.83 Å	1.48
4	O1-C2-C3-O4 -175°; C2-C3-O4-H24 67°; C8-C9-C10-O11 53°; C9-C10-O11-H32 50°; C9-C10-C12-C13 -141°	1.82
5	O1-C2-C3-O4 -154°; C2-C3-O4-H24 74°; C8-C9-C10-O11 56°; C9-C10-O11-H32 55°; C9-C10-C12-C13 -158°	1.92

**O=C[C@]1(O)C[C@H]2OC[C@@H]([C@H](O)c3cc4ccncc4nn3)[C@@H]21**

conformer	shape	ΔE (kcal/mol)
1	O1-C2-C3-O4 1°; C2-C3-O4-H24 -5°; C8-C9-C10-O11 -56°; C9-C10-O11-H32 -105°; C9-C10-C12-C13 -73°; hydrogen bond O4-H···O1 2.00 Å; hydrogen bond O11-H···N21 2.00 Å	0.00
2	O1-C2-C3-O4 -1°; C2-C3-O4-H24 -2°; C8-C9-C10-O11 -58°; C9-C10-O11-H32 -98°; C9-C10-C12-C13 -78°; hydrogen bond O4-H···O1 2.00 Å; hydrogen bond O11-H···N21 2.04 Å	0.03
3	O1-C2-C3-O4 -144°; C2-C3-O4-H24 85°; C8-C9-C10-O11 -57°; C9-C10-O11-H32 -39°; C9-C10-C12-C13 122°; hydrogen bond O4-H···N21 2.17 Å	2.06
4	O1-C2-C3-O4 1°; C2-C3-O4-H24 -3°; C8-C9-C10-O11 65°; C9-C10-O11-H32 70°; C9-C10-C12-C13 123°; hydrogen bond O4-H···O1 2.02 Å	3.11

**O=C[C@]1(O)C[C@@H]2OC[C@H]([C@H](O)c3cc4ccncc4nn3)[C@H]21**

conformer	shape	ΔE (kcal/mol)
1	O1-C2-C3-O4 0°; C2-C3-O4-H24 -2°; C8-C9-C10-O11 -48°; C9-C10-O11-H32 -103°; C9-C10-C12-C13 -74°; hydrogen bond O4-H···O1 2.02 Å; hydrogen bond O11-H···N21 1.98 Å	0.00
2	O1-C2-C3-O4 -134°; C2-C3-O4-H24 79°; C8-C9-C10-O11 -61°; C9-C10-O11-H32 -66°; C9-C10-C12-C13 -178°; hydrogen bond O4-H···N21 2.22 Å	1.74
3	O1-C2-C3-O4 4°; C2-C3-O4-H24 -3°; C8-C9-C10-O11 55°; C9-C10-O11-H32 61°; C9-C10-C12-C13 104°; hydrogen bond O4-H···O1 2.03 Å	2.63
4	O1-C2-C3-O4 164°; C2-C3-O4-H24 -73°; C8-C9-C10-O11 -59°; C9-C10-O11-H32 -81°; C9-C10-C12-C13 -99°; hydrogen bond O11-H···N21 2.22 Å	4.41
5	O1-C2-C3-O4 -162°; C2-C3-O4-H24 -81°; C8-C9-C10-O11 61°; C9-C10-O11-H32 -107°; C9-C10-C12-C13 -78°; hydrogen bond O11-H···N21 2.00 Å	4.99

**CC(=O)CCOCOCP(C)C**

conformer	shape	ΔE (kcal/mol)
1	C1-C2-C4-C5 109°; C2-C4-C5-O6 -62°; C4-C5-O6-C7 176°; C5-O6-C7-O8 66°; O6-C7-O8-C9 66°	0.00
2	C1-C2-C4-C5 37°; C2-C4-C5-O6 -78°; C4-C5-O6-C7 -174°; C5-O6-C7-O8 -69°; O6-C7-O8-C9 -72°	0.02
3	C1-C2-C4-C5 -164°; C2-C4-C5-O6 84°; C4-C5-O6-C7 -72°; C5-O6-C7-O8 86°; O6-C7-O8-C9 -175°	0.38
4	C1-C2-C4-C5 114°; C2-C4-C5-O6 -62°; C4-C5-O6-C7 172°; C5-O6-C7-O8 -175°; O6-C7-O8-C9 70°	1.17
5	C1-C2-C4-C5 -95°; C2-C4-C5-O6 179°; C4-C5-O6-C7 -179°; C5-O6-C7-O8 -63°; O6-C7-O8-C9 -64°	1.57